## Reaction enthalpies from bond strengths (computed, isolated molecules, 298.15 K, bond dissociation enthalpies in kJ/mol, ±2 kJ/mol)

CCCC(=O)N(C)CC(=O)O + N (ammonia) -> CN (methylamine) + CCC(=O)N(C)CC(=O)O
Broken: C-C in CCCC(=O)N(C)CC(=O)O 377.6, N-H in N (ammonia) 448.6
Formed: C-N in CN (methylamine) 352.4, C-H in CCC(=O)N(C)CC(=O)O 427.9
ΔH = 826.2 - 780.3 = 45.9 kJ/mol